# Calculated geometry (isolated molecules, Å, at the energy minimum)

29
C12H15FO
C -1.0879 -2.0850 0.9180
C 0.2042 3.6212 -3.4684
H 1.4603 -1.0547 -0.4228
H -1.1505 3.0113 -1.4555
H 1.5166 -0.5439 2.0175
H 0.6829 4.0292 -4.3522
C -0.5693 2.1274 -1.2431
H -0.6904 -4.0532 1.8410
F 1.5834 -2.9330 1.4804
H 0.2362 4.3590 -2.6647
C 1.2374 0.6115 -1.7345
C 0.8854 -0.1643 -0.6466
C 0.6772 -2.4793 2.4506
C -0.9091 1.3298 -0.1465
H 1.0531 -2.8322 3.4089
H -1.7524 1.6201 0.4677
H -0.8359 3.3809 -3.6962
O 0.9347 2.4608 -3.1290
C -0.5869 -0.6846 1.3389
H 0.3365 -0.5461 3.3201
C 0.5090 1.7647 -2.0394
C -0.1992 0.1817 0.1708
H -0.5634 -2.4046 0.0175
H -1.3925 -0.1792 1.8748
C -0.6995 -2.9922 2.0825
H -1.3671 -2.8357 2.9331
C 0.5679 -0.9668 2.3418
H -2.1543 -2.0890 0.7009
H 2.0736 0.3465 -2.3655

Structure: COc1ccc([C@H]2CC[C@@H](F)C2)cc1

31
C12H17NO
H -0.2398 -1.5793 -3.1416
C 2.1717 1.4016 1.6918
H -0.0595 -2.2131 -0.5840
H 2.5539 2.0083 4.2665
H 4.0280 2.9200 3.8728
H -3.7203 -2.2008 -2.5486
H 2.4465 3.5150 3.3238
H -1.5548 -2.2662 0.3455
N -3.2380 -2.0011 -1.6817
C 2.4190 0.6542 0.5374
C -1.1020 -0.3069 -0.5482
C 3.0483 2.6241 3.5130
C -1.0884 -1.8485 -0.5478
C -1.2313 -1.2413 -2.8343
H -3.6252 -2.6211 -0.9817
H -1.2025 1.2037 1.7141
C -1.8017 -2.2425 -1.8344
H -1.9961 0.7111 -2.2514
H 1.5793 -0.4608 -1.0694
C 0.8637 1.5971 2.1153
C -0.1860 1.0425 1.3775
O 3.2727 1.8941 2.3246
C -1.1326 0.0799 -2.0535
C 0.0368 0.2962 0.2293
H 0.6421 2.1718 3.0013
H 3.4431 0.5135 0.2220
H -1.5702 -3.2738 -2.1222
H -2.0342 0.0230 -0.0917
H -0.2454 0.6450 -2.3353
H -1.8430 -1.1596 -3.7332
C 1.3657 0.1137 -0.1759

Structure: COc1ccc([C@H]2CC[C@H](N)C2)cc1

31
C12H17NO
H 1.9119 2.9726 -2.1622
H -3.2594 -0.1690 1.9565
H 0.1857 -2.6965 1.7028
C -1.6986 0.4816 0.6370
H 3.3603 2.2759 -1.4333
C 0.5704 0.5588 -2.2524
H -3.5321 -3.0490 4.0529
H 1.2899 2.7377 0.2169
H -0.0188 1.0026 -3.0549
H 0.3770 -0.5138 -2.2638
C 2.0596 0.8504 -2.4689
H -3.3466 -1.2853 3.9427
H 2.0124 1.1309 0.2683
H 2.6668 -1.1041 -2.4292
C 0.1812 1.1974 -0.8877
H -2.2423 1.3725 0.3479
C -2.2835 -0.3951 1.5557
O -2.0632 -2.4659 2.8187
C -1.5961 -1.5405 1.9342
H 2.2787 1.0281 -3.5266
H -4.1085 -2.1869 2.6099
C -3.3357 -2.2208 3.3802
C -0.3332 -1.8000 1.3943
H 1.2105 -1.1264 0.0776
H 3.8373 -0.0590 -2.0092
H -0.5407 1.9943 -1.0785
N 2.8484 -0.2535 -1.9116
C 1.4846 1.8397 -0.3679
C 0.2292 -0.9205 0.4887
C 2.3014 2.1023 -1.6291
C -0.4467 0.2415 0.0911

Structure: COc1ccc([C@H]2CC[C@@H](N)C2)cc1

35
C13H18O3S
C 0.8473 -0.5628 1.1937
H 0.4759 0.2220 1.8552
H 3.5371 -0.7876 -0.3485
H 3.9382 0.5253 0.7423
C 3.1138 -0.0599 0.3444
H -5.3030 0.9880 -2.2005
H -2.3853 3.3458 0.1398
O -4.0881 2.5310 -1.5291
H 2.3763 -2.7149 3.7414
H -0.2507 2.2653 0.7290
C -2.0862 2.4210 -0.3326
C -4.9608 1.9813 -2.4959
C -2.5711 0.6639 -1.9069
H -1.0843 -0.8689 -2.0575
C 0.7865 -0.0782 -0.2616
H 1.8983 1.7246 0.1543
H -5.8094 2.6548 -2.5503
H 0.2332 -1.4479 1.3536
H -4.4796 1.9221 -3.4737
H 2.3177 1.0054 -1.3985
H 0.9289 -3.1299 2.7604
S 2.7909 -2.5154 1.4269
H 0.9139 -0.9513 -0.9063
H 2.3044 -4.2607 2.8555
H -3.2058 0.2020 -2.6471
H 2.6441 -0.4461 2.4611
C -0.5028 0.6056 -0.6243
O 4.2094 -2.6097 1.6251
O 2.1965 -3.1065 0.2596
C 2.0075 -3.2144 2.8500
C -0.8917 1.8037 -0.0117
C -2.9357 1.8513 -1.2844
C 2.0510 0.7774 -0.3681
C -1.3598 0.0567 -1.5682
C 2.3435 -0.7930 1.4728

Structure: COc1ccc([C@H]2CC[C@H](S(C)(=O)=O)C2)cc1

30
C12H16OS
H -3.3416 -0.6926 4.0101
C 2.9742 -0.1045 -1.8121
H 4.0518 0.0240 -1.9045
H 2.3976 -0.8173 0.1705
C -1.8857 0.2141 1.8420
C 2.1778 0.8747 -2.6769
H 0.1390 1.6322 -2.3342
C -1.3408 -1.8773 0.7794
C -0.0461 0.1070 0.2501
C 2.4545 0.1191 -0.3815
C -0.3161 -1.2582 0.0885
H -1.5479 -2.9304 0.6535
C 1.0553 0.7816 -0.5223
H -4.6484 -1.8213 3.5918
S 2.9564 2.5165 -2.5213
C -0.8441 0.8192 1.1339
H -0.6564 1.8751 1.2824
H -2.4795 0.8080 2.5191
H 2.1754 0.5945 -3.7279
H -4.4650 -0.3053 2.6835
H 1.9949 3.2079 -3.1436
O -3.1200 -1.8362 2.2935
H 3.1194 0.7796 0.1721
C -2.1354 -1.1402 1.6617
H 0.2885 -1.8487 -0.5895
H 1.1268 1.8110 -0.1716
C 0.7948 0.8137 -2.0404
C -3.9327 -1.1104 3.1932
H 0.3190 -0.1210 -2.3508
H 2.7343 -1.1150 -2.1485

Structure: COc1ccc([C@H]2CC[C@H](S)C2)cc1

36
C16H18OS
C 0.6503 -1.7556 -0.8020
H -5.3371 -3.8772 2.0873
H 2.7397 2.5575 1.1554
H 2.3270 5.4087 -2.1888
H -2.2272 -0.5469 -0.2420
C 2.3283 3.0748 -0.8765
C -0.1631 -0.4498 -0.9462
C -0.3024 -2.7224 -0.1124
C 1.3945 1.1535 0.2332
H 1.0239 -2.1122 -1.7607
H -1.0641 -3.0739 -0.8139
H 1.7192 3.3337 -2.9287
C 2.1992 2.2762 0.2629
C -4.3565 -3.4384 2.1560
C -3.6214 -3.1806 3.2751
C -2.3599 -2.5959 2.9702
H 0.2991 1.3404 -2.9494
S -3.5196 -2.9753 0.7338
C -0.9596 -1.8344 0.9492
H -1.1807 0.3436 0.8470
C 3.2855 4.9825 -1.8876
C -2.1536 -2.4186 1.6301
H -3.9642 -3.3986 4.2746
C -1.2248 -0.5208 0.1864
C 0.6928 0.7875 -0.9230
O 3.1432 4.1574 -0.7493
H 1.5150 -1.5748 -0.1599
H 1.3081 0.5475 1.1271
H 0.1866 -3.5964 0.3159
H 3.7137 4.4295 -2.7255
H -1.6278 -2.3135 3.7126
H -0.6813 -0.4754 -1.9062
H -0.2166 -1.6423 1.7294
H 3.9612 5.7799 -1.5975
C 0.8317 1.5955 -2.0419
C 1.6411 2.7348 -2.0346

Structure: COc1ccc([C@H]2CC[C@H](c3cccs3)C2)cc1